# Reaction thermochemistry (computed, isolated molecules, 298.15 K, ±0.6 kcal/mol)

reaction: type; reaction enthalpy (kcal/mol)
CSC(=O)CCC(C)=O + CO → COC(C)(O)CCC(=O)SC: addition of methanol to the carbonyl group; -7.7
CSC(=O)CN + C → CN + CSC(C)=O: exchange of groups with methane; 4.3
CSC(=O)COC(C)=O + OO → CC(=O)OCC(=O)S(C)=O + O: oxidation of the sulfur atom with hydrogen peroxide; -41.3
CSC(=O)CS(C)=O + C → CCS(C)=O + CSC=O: exchange of groups with methane; 7.0